# Computed enthalpies of homolysis (isolated molecules, 298.15 K, some bonds left out, machine-learned potential, ±2 kJ/mol)

## CC(=O)N1CCN(C(C)=O)CC1

bond  radicals formed                   enthalpy of homolysis (kJ/mol)
C-H   [CH2]C(=O)N1CCN(C(C)=O)CC1 + [H]  415
C-H   CC(=O)N1[CH]CN(C(C)=O)CC1 + [H]   394
C-N   C[C]=O + CC(=O)N1CC[N]CC1         381
C-C   [CH3] + CC(=O)N1CCN([C]=O)CC1     362

## CC(=O)N1CCN(C(C)C)CC1

bond  radicals formed                  enthalpy of homolysis (kJ/mol)
C-H   [CH2]C(C)N1CCN(C(C)=O)CC1 + [H]  424
C-H   [CH2]C(=O)N1CCN(C(C)C)CC1 + [H]  415
C-H   CC(=O)N1[CH]CN(C(C)C)CC1 + [H]   390
C-H   C[C](C)N1CCN(C(C)=O)CC1 + [H]    387
C-H   CC(=O)N1C[CH]N(C(C)C)CC1 + [H]   383
C-N   C[C]=O + CC(C)N1CC[N]CC1         383
C-C   [CH3] + CC(C)N1CCN([C]=O)CC1     360
C-C   C[CH]N1CCN(C(C)=O)CC1 + [CH3]    341
C-N   CC(=O)N1CC[N]CC1 + C[CH]C        331

## CC(=O)N1CCN(C)CC1

bond  radicals formed              enthalpy of homolysis (kJ/mol)
C-H   [CH2]C(=O)N1CCN(C)CC1 + [H]  415
C-H   CC(=O)N1[CH]CN(C)CC1 + [H]   395
C-H   [CH2]N1CCN(C(C)=O)CC1 + [H]  394
C-H   CC(=O)N1C[CH]N(C)CC1 + [H]   388
C-N   C[C]=O + CN1CC[N]CC1         383
C-C   [CH3] + CN1CCN([C]=O)CC1     360
C-N   CC(=O)N1CC[N]CC1 + [CH3]     339

## CC(=O)N1CCN(C2CC2)CC1

bond  radicals formed                  enthalpy of homolysis (kJ/mol)
C-H   CC(=O)N1CCN(C2[CH]C2)CC1 + [H]   458
C-H   CC(=O)N1CCN([C]2CC2)CC1 + [H]    419
C-H   [CH2]C(=O)N1CCN(C2CC2)CC1 + [H]  415
C-H   CC(=O)N1C[CH]N(C2CC2)CC1 + [H]   404
C-H   CC(=O)N1[CH]CN(C2CC2)CC1 + [H]   395
C-N   CC(=O)N1CC[N]CC1 + [CH]1CC1      386
C-N   C[C]=O + C1CN(C2CC2)CC[N]1       383
C-C   [CH3] + O=[C]N1CCN(C2CC2)CC1     360

## CC(=O)N1CCN(CN)CC1

bond  radicals formed                enthalpy of homolysis (kJ/mol)
N-H   CC(=O)N1CCN(C[NH])CC1 + [H]    422
C-H   [CH2]C(=O)N1CCN(CN)CC1 + [H]   415
C-H   CC(=O)N1C[CH]N(CN)CC1 + [H]    391
C-H   CC(=O)N1[CH]CN(CN)CC1 + [H]    389
C-H   CC(=O)N1CCN([CH]N)CC1 + [H]    386
C-N   C[C]=O + NCN1CC[N]CC1          383
C-C   [CH3] + NCN1CCN([C]=O)CC1      360
C-N   [CH2]N1CCN(C(C)=O)CC1 + [NH2]  343
C-N   CC(=O)N1CC[N]CC1 + [CH2]N      322

## CC(=O)N1CCN(Cc2ccccc2)CC1

bond  radicals formed                      enthalpy of homolysis (kJ/mol)
C-H   CC(=O)N1CCN(Cc2cc[c]cc2)CC1 + [H]    472
C-H   CC(=O)N1CCN(Cc2[c]cccc2)CC1 + [H]    471
C-H   CC(=O)N1CCN(Cc2c[c]ccc2)CC1 + [H]    471
C-H   [CH2]C(=O)N1CCN(Cc2ccccc2)CC1 + [H]  415
C-C   [CH2]N1CCN(C(C)=O)CC1 + [c]1ccccc1   405
C-H   CC(=O)N1C[CH]N(Cc2ccccc2)CC1 + [H]   391
C-H   CC(=O)N1[CH]CN(Cc2ccccc2)CC1 + [H]   390
C-N   C[C]=O + c1ccc(CN2CC[N]CC2)cc1       383
C-C   [CH3] + O=[C]N1CCN(Cc2ccccc2)CC1     360
C-H   CC(=O)N1CCN([CH]c2ccccc2)CC1 + [H]   356
C-N   CC(=O)N1CC[N]CC1 + [CH2]c1ccccc1     294

## CC(=O)N1CCN(Cl)CC1

bond  radicals formed               enthalpy of homolysis (kJ/mol)
C-H   [CH2]C(=O)N1CCN(Cl)CC1 + [H]  415
C-H   CC(=O)N1[CH]CN(Cl)CC1 + [H]   390
C-N   C[C]=O + ClN1CC[N]CC1         381
C-C   [CH3] + O=[C]N1CCN(Cl)CC1     362
Cl-N  CC(=O)N1CC[N]CC1 + [Cl]       246

## CC(=O)N1CCN(N(C)C)CC1

bond  radicals formed                  enthalpy of homolysis (kJ/mol)
C-H   [CH2]C(=O)N1CCN(N(C)C)CC1 + [H]  415
C-H   CC(=O)N1[CH]CN(N(C)C)CC1 + [H]   405
C-H   CC(=O)N1C[CH]N(N(C)C)CC1 + [H]   389
C-H   [CH2]N(C)N1CCN(C(C)=O)CC1 + [H]  388
C-N   C[C]=O + CN(C)N1CC[N]CC1         384
C-C   [CH3] + CN(C)N1CCN([C]=O)CC1     360
C-N   C[N]N1CCN(C(C)=O)CC1 + [CH3]     269
N-N   CC(=O)N1CC[N]CC1 + C[N]C         243